## Calculated enthalpies of isomers of C8H7NS2 (isolated molecules, 298.15 K, machine-learned potential, ±0.5 kcal/mol)

| isomer | relative enthalpy (kcal/mol) |
| --- | --- |
| CSc1cccc2ncsc12 | 0.0 |
| Sc1cc2cccc(S)c2[nH]1 | 0.0 |
| Sc1ccc2c(S)c[nH]c2c1 | 2.1 |
| N#CCC(=S)Cc1cccs1 | 27.4 |
| C=C[C@@H](SC#N)c1cccs1 | 35.6 |